Computed reaction thermochemistry (gas phase, 298.15 K, ±0.8 kcal/mol)

reaction: ΔH (kcal/mol)
CC(C)C1CCC(=O)C(C(N)=O)C1 + ClCl (chlorine) -> CC(C)C1CCC(=O)C(Cl)(C(N)=O)C1 + Cl (hydrogen chloride): -26.8
CC(C)C1CCC(=O)C(C=O)C1 + [H][H] (hydrogen) -> CC(C)C1CCC(O)C(C=O)C1: -18.1
CC(C)C1CCC(=O)C(CN)C1 + NO (hydroxylamine) -> CC(C)C1CCC(=NO)C(CN)C1 + O (water): -10.1